# Reaction enthalpies from bond strengths, computed (gas phase, 298.15 K, bond dissociation enthalpies in kJ/mol, machine-learned potential, ±2 kJ/mol)

C=CCOc1cccc(C#N)c1 + O -> C=CCOc1cccc(O)c1 + C#N; broken C-C in C=CCOc1cccc(C#N)c1 559.4, O-H in O 496.4; formed C-O in C=CCOc1cccc(O)c1 466.1, C-H in C#N 528.3; ΔH 1055.8 - 994.4 = 61.4 kJ/mol

C=CCOc1cccc(C(N)=O)c1 + S -> C=CCS + NC(=O)c1cccc(O)c1; broken C-O in C=CCOc1cccc(C(N)=O)c1 220.8, S-H in S 380.5; formed C-S in C=CCS 252.7, O-H in NC(=O)c1cccc(O)c1 370.9; ΔH 601.3 - 623.6 = -22.3 kJ/mol